Electron affinities of radicals (calculated, gas phase, 298.15 K, ±2 kJ/mol)

radical: anion, electron affinity (kJ/mol)
- N#Cc1cc(C([O])=O)no1: N#Cc1cc(C(=O)[O-])no1, 428
- N#Cc1cc(C([NH])=O)on1: N#Cc1cc(C([NH-])=O)on1, 377